Reaction thermochemistry, computed (gas phase, 298.15 K, ±3 kJ/mol):

reaction: type; ΔH (kJ/mol); Gibbs energy of reaction (kJ/mol); log10 K
CS(=O)(=O)C(C=O)NC(=O)c1ccccc1 + methylamine (CN) = CN=CC(NC(=O)c1ccccc1)S(C)(=O)=O + water (O): imine formation with methylamine; -34.7; -28.8; 5.0
CS(=O)(=O)C(C=O)NC(=O)c1ccccc1 + chlorine (ClCl) = CS(=O)(=O)C(Cl)(C=O)NC(=O)c1ccccc1 + hydrogen chloride (Cl): chlorination of a saturated carbon; -99.4; -95.1; 16.7
CC(C#N)CCN + methane (C) = hydrogen cyanide (C#N) + CC(C)CCN: exchange of groups with methane; 47.4; 46.2; -8.1
CC(C#N)CCN + water (O) = CC(CCN)C(N)=O: addition of water to the C≡N bond; -76.4; -25.1; 4.4